## Calculated electron affinities of radicals (gas phase, 298.15 K, machine-learned potential, ±0.8 kcal/mol)

radical	anion	electron affinity (kcal/mol)
O=C[C]1CCC([N+](=O)[O-])CC1	O=C[C-]1CCC([N+](=O)[O-])CC1	48.5
[O]C(=O)Nc1ncc(O)c(NC(=O)c2ccc(F)c3sncc23)n1	O=C([O-])Nc1ncc(O)c(NC(=O)c2ccc(F)c3sncc23)n1	89.9
O=C(O)[N]c1ncc(O)c(NC(=O)c2ccc(F)c3sncc23)n1	O=C(O)[N-]c1ncc(O)c(NC(=O)c2ccc(F)c3sncc23)n1	82.1
[O]c1cnc(NC(=O)O)nc1NC(=O)c1ccc(F)c2sncc12	O=C(O)Nc1ncc([O-])c(NC(=O)c2ccc(F)c3sncc23)n1	75.5